**Tautomers, calculated (gas phase, 298.15 K, machine-learned potential, ±0.6 kcal/mol)**

tautomer A            tautomer B            ΔH (A to B) (kcal/mol)  ΔG (A to B) (kcal/mol)
COC(O)=CCCC1CCCOC1Br  COC(=O)CCCC1CCCOC1Br  -24.8                   -24.7